**Computed heats of reaction (gas phase, 298.15 K, machine-learned potential, ±4 kJ/mol)**

reaction: heat of reaction (kJ/mol), ΔG (kJ/mol), log10 K
CC(C)c1cc(CO)cc(C(N)=O)c1 + C (methane) -> CO (methanol) + Cc1cc(C(N)=O)cc(C(C)C)c1: 20, 9, -1.7
CC(C)c1cc(CO)cc(C(N)=O)c1 + ClCl (chlorine) -> CC(CCl)c1cc(CO)cc(C(N)=O)c1 + Cl (hydrogen chloride): -121, -118, 20.6
CC(C)c1cc(CO)cc(C(N)=O)c1 + ClCl (chlorine) -> CC(C)c1cc(CO)cc(C(N)=O)c1Cl + Cl (hydrogen chloride): -109, -105, 18.4
CC(C)c1cc(CO)cc(C(N)=O)c1 + O (water) -> CC(C)c1cc(CO)cc(C(=O)O)c1 + N (ammonia): -1, 0, -0.0
CC(C)c1cc(CO)cc(C(N)=O)c1 + ClCl (chlorine) -> CC(C)c1cc(CO)c(Cl)c(C(N)=O)c1 + Cl (hydrogen chloride): -112, -107, 18.8
CC(C)c1cc(CO)cc(C(N)=O)c1 + C (methane) -> CCC (propane) + Cc1cc(CO)cc(C(N)=O)c1: 16, 5, -0.9
CC(C)c1cc(CO)cc(C(N)=O)c1 -> CC(C)c1cc(C=O)cc(C(N)=O)c1 + [H][H] (hydrogen): 57, 22, -3.9
CC(C)c1cc(CO)cc(C(N)=O)c1 + ClCl (chlorine) -> CC(C)c1cc(C(N)=O)cc(C(O)Cl)c1 + Cl (hydrogen chloride): -139, -134, 23.5
CC(C)c1cc(N)cc(C#N)c1 + C (methane) -> CCC (propane) + Cc1cc(N)cc(C#N)c1: 16, 6, -1.0
CC(C)c1cc(N)cc(C#N)c1 + ClCl (chlorine) -> CC(C)c1cc(C#N)cc(N)c1Cl + Cl (hydrogen chloride): -124, -120, 21.0
CC(C)c1cc(N)cc(C#N)c1 + O[N+](=O)[O-] (nitric acid) -> CC(C)c1cc(C#N)cc(N)c1[N+](=O)[O-] + O (water): -111, -103, 18.1
CC(C)c1cc(N)cc(C#N)c1 + ClCl (chlorine) -> CC(CCl)c1cc(N)cc(C#N)c1 + Cl (hydrogen chloride): -119, -116, 20.4
CC(C)c1cc(N)cc(C#N)c1 + ClCl (chlorine) -> CC(C)(Cl)c1cc(N)cc(C#N)c1 + Cl (hydrogen chloride): -129, -123, 21.6
CC(C)c1cc(N)cc(C#N)c1 + O[N+](=O)[O-] (nitric acid) -> CC(C)c1cc(N)c([N+](=O)[O-])c(C#N)c1 + O (water): -108, -100, 17.6
CC(C)c1cc(N)cc(C#N)c1 + O (water) -> CC(C)c1cc(N)cc(C(N)=O)c1: -72, -24, 4.2
CC(C)c1cc(N)cc(C#N)c1 + ClCl (chlorine) -> CC(C)c1cc(N)cc(C#N)c1Cl + Cl (hydrogen chloride): -112, -108, 19.0
CCc1cc(C(=O)O)cc([N+](=O)[O-])c1 + O[N+](=O)[O-] (nitric acid) -> CCc1cc(C(=O)O)c([N+](=O)[O-])c([N+](=O)[O-])c1 + O (water): -60, -53, 9.3
CCc1cc(C(=O)O)cc([N+](=O)[O-])c1 + O[N+](=O)[O-] (nitric acid) -> CCc1cc([N+](=O)[O-])cc(C(=O)O)c1[N+](=O)[O-] + O (water): -86, -79, 13.8
CCc1cc(C(=O)O)cc([N+](=O)[O-])c1 + ClCl (chlorine) -> CCc1cc(C(=O)O)c(Cl)c([N+](=O)[O-])c1 + Cl (hydrogen chloride): -69, -67, 11.7
CCc1cc(C(=O)O)cc([N+](=O)[O-])c1 + ClCl (chlorine) -> CC(Cl)c1cc(C(=O)O)cc([N+](=O)[O-])c1 + Cl (hydrogen chloride): -121, -117, 20.5
CCc1cc(C(=O)O)cc([N+](=O)[O-])c1 + C (methane) -> CC (ethane) + Cc1cc(C(=O)O)cc([N+](=O)[O-])c1: 12, 6, -1.0
CCc1cc(C(=O)O)cc([N+](=O)[O-])c1 + ClCl (chlorine) -> O=C(O)c1cc(CCCl)cc([N+](=O)[O-])c1 + Cl (hydrogen chloride): -117, -113, 19.7
CCc1cc(C(=O)O)cc([N+](=O)[O-])c1 + ClCl (chlorine) -> CCc1cc(C(=O)O)cc([N+](=O)[O-])c1Cl + Cl (hydrogen chloride): -94, -91, 15.9
CCc1cc(C(=O)O)cc([N+](=O)[O-])c1 + CN (methylamine) -> CCc1cc(C(=O)NC)cc([N+](=O)[O-])c1 + O (water): -27, -25, 4.3
CCc1cc(C(=O)OC)cc(N(C)C)c1 + ClCl (chlorine) -> CCc1cc(N(C)C)cc(C(=O)OC)c1Cl + Cl (hydrogen chloride): -101, -99, 17.3
CCc1cc(C(=O)OC)cc(N(C)C)c1 + O (water) -> CCc1cc(C(=O)O)cc(N(C)C)c1 + CO (methanol): 20, 15, -2.6
CCc1cc(C(=O)OC)cc(N(C)C)c1 + O[N+](=O)[O-] (nitric acid) -> CCc1cc(N(C)C)cc(C(=O)OC)c1[N+](=O)[O-] + O (water): -105, -98, 17.2
CCc1cc(C(=O)OC)cc(N(C)C)c1 + C (methane) -> CC (ethane) + COC(=O)c1cc(C)cc(N(C)C)c1: 11, 6, -1.0
CCc1cc(C(=O)OC)cc(N(C)C)c1 + ClCl (chlorine) -> CCc1cc(C(=O)OC)c(Cl)c(N(C)C)c1 + Cl (hydrogen chloride): -90, -86, 15.1
CCc1cc(C(=O)OC)cc(N(C)C)c1 + ClCl (chlorine) -> CCc1cc(C(=O)OC)cc(N(C)CCl)c1 + Cl (hydrogen chloride): -140, -136, 23.8
CCc1cc(C(=O)OC)cc(N(C)C)c1 + O[N+](=O)[O-] (nitric acid) -> CCc1cc(C(=O)OC)c([N+](=O)[O-])c(N(C)C)c1 + O (water): -88, -80, 14.0
CCc1cc(C(=O)OC)cc(N(C)C)c1 + ClCl (chlorine) -> COC(=O)c1cc(CCCl)cc(N(C)C)c1 + Cl (hydrogen chloride): -121, -119, 20.9
CCc1cc(C(C)=O)cc(C(C)(C)C)c1 + O[N+](=O)[O-] (nitric acid) -> CCc1cc(C(C)=O)cc(C(C)(C)C)c1[N+](=O)[O-] + O (water): -98, -89, 15.7
CCc1cc(C(C)=O)cc(C(C)(C)C)c1 + ClCl (chlorine) -> CC(=O)c1cc(C(C)Cl)cc(C(C)(C)C)c1 + Cl (hydrogen chloride): -127, -123, 21.5
CCc1cc(C(C)=O)cc(C(C)(C)C)c1 + [H][H] (hydrogen) -> CCc1cc(C(C)O)cc(C(C)(C)C)c1: -50, -13, 2.3
CCc1cc(C(C)=O)cc(C(C)(C)C)c1 + O[N+](=O)[O-] (nitric acid) -> CCc1cc(C(C)(C)C)cc(C(C)=O)c1[N+](=O)[O-] + O (water): -102, -95, 16.6
CCc1cc(C(C)=O)cc(C(C)(C)C)c1 + ClCl (chlorine) -> CCc1cc(C(C)=O)c(Cl)c(C(C)(C)C)c1 + Cl (hydrogen chloride): -86, -84, 14.7
CCc1cc(C(C)=O)cc(C(C)(C)C)c1 + C#N (hydrogen cyanide) -> CCc1cc(C(C)(C)C)cc(C(C)(O)C#N)c1: -35, 14, -2.4
CCc1cc(C(C)=O)cc(C(C)(C)C)c1 + O (water) -> CCc1cc(C(C)(C)C)cc(C(C)(O)O)c1: -12, 38, -6.7
CCc1cc(C(C)=O)cc(C(C)(C)C)c1 + ClCl (chlorine) -> CC(=O)c1cc(CCCl)cc(C(C)(C)C)c1 + Cl (hydrogen chloride): -120, -118, 20.7
CCc1cc(C(C)=O)cc(N(C)C)c1 + CN (methylamine) -> CCc1cc(C(C)=NC)cc(N(C)C)c1 + O (water): 4, 9, -1.6
CCc1cc(C(C)=O)cc(N(C)C)c1 + ClCl (chlorine) -> CC(=O)c1cc(C(C)Cl)cc(N(C)C)c1 + Cl (hydrogen chloride): -127, -123, 21.6
CCc1cc(C(C)=O)cc(N(C)C)c1 + ClCl (chlorine) -> CCc1cc(C(C)=O)cc(N(C)C)c1Cl + Cl (hydrogen chloride): -115, -109, 19.1
CCc1cc(C(C)=O)cc(N(C)C)c1 + ClCl (chlorine) -> CCc1cc(C(=O)CCl)cc(N(C)C)c1 + Cl (hydrogen chloride): -102, -99, 17.3
CCc1cc(C(C)=O)cc(N(C)C)c1 + C#N (hydrogen cyanide) -> CCc1cc(N(C)C)cc(C(C)(O)C#N)c1: -35, 13, -2.3
CCc1cc(C(C)=O)cc(N(C)C)c1 + O[N+](=O)[O-] (nitric acid) -> CCc1cc(C(C)=O)cc(N(C)C)c1[N+](=O)[O-] + O (water): -102, -94, 16.5
CCc1cc(C(C)=O)cc(N(C)C)c1 + NO (hydroxylamine) -> CCc1cc(C(C)=NO)cc(N(C)C)c1 + O (water): -39, -34, 6.0
CCc1cc(C(C)=O)cc(N(C)C)c1 + ClCl (chlorine) -> CCc1cc(N(C)C)cc(C(C)=O)c1Cl + Cl (hydrogen chloride): -106, -102, 17.9